**Enthalpies of isomers of C10H14N8O3 (calculated, gas phase, 298.15 K, from a machine-learned potential, ±0.9 kcal/mol)**

isomer,ΔH relative to the lowest isomer listed (kcal/mol)
CCOc1[nH]nc(NC(=O)c2cncnc2NO)c1NN,0.0
Nc1c(CCCc2nnn[nH]2)nc(CCO)nc1[N+](=O)[O-],7.8